Reaction enthalpies from bond strengths, computed (isolated molecules, 298.15 K, bond dissociation enthalpies in kJ/mol, ±1.8 kJ/mol)

C#CC(F)(F)F + C → C#CC + FC(F)F; broken C-C in C#CC(F)(F)F 521, C-H in C 438; formed C-C in C#CC 528, C-H in FC(F)F 446; ΔH 959 - 974 = -15 kJ/mol